# Reaction enthalpies from bond strengths (computed, isolated molecules, 298.15 K, bond dissociation enthalpies in kcal/mol, from a machine-learned potential, ±0.6 kcal/mol)

CC(=O)Nc1oc(S(C)(=O)=O)cc1F + N (ammonia) -> CN (methylamine) + CS(=O)(=O)c1cc(F)c(NC=O)o1; broken C-C in CC(=O)Nc1oc(S(C)(=O)=O)cc1F 90.8, N-H in N (ammonia) 107.2; formed C-N in CN (methylamine) 84.2, C-H in CS(=O)(=O)c1cc(F)c(NC=O)o1 95.6; ΔH 198.0 - 179.8 = 18.2 kcal/mol